# Computed bond strengths (gas phase, 298.15 K, machine-learned potential, ±0.6 kcal/mol)

## Clc1ccc(Cc2ccccc2)s1

{"bond": "C-Cl", "radicals_formed": "chlorine atom, [Cl] + [c]1ccc(Cc2ccccc2)s1", "bond_dissociation_enthalpy_kcal_per_mol": 97.8}
{"bond": "C-C", "radicals_formed": "Clc1cc[c]s1 + benzyl radical, [CH2]c1ccccc1", "bond_dissociation_enthalpy_kcal_per_mol": 95.8}
{"bond": "C-C", "radicals_formed": "[CH2]c1ccc(Cl)s1 + phenyl radical, [c]1ccccc1", "bond_dissociation_enthalpy_kcal_per_mol": 87.3}
{"bond": "C-H", "radicals_formed": "Clc1[c]cc(Cc2ccccc2)s1 + hydrogen atom, [H]", "bond_dissociation_enthalpy_kcal_per_mol": 116.8}
{"bond": "C-H", "radicals_formed": "Clc1c[c]c(Cc2ccccc2)s1 + hydrogen atom, [H]", "bond_dissociation_enthalpy_kcal_per_mol": 115.2}
{"bond": "C-H", "radicals_formed": "Clc1ccc([CH]c2ccccc2)s1 + hydrogen atom, [H]", "bond_dissociation_enthalpy_kcal_per_mol": 80.1}
{"bond": "C-H", "radicals_formed": "Clc1ccc(Cc2[c]cccc2)s1 + hydrogen atom, [H]", "bond_dissociation_enthalpy_kcal_per_mol": 112.7}
{"bond": "C-H", "radicals_formed": "Clc1ccc(Cc2c[c]ccc2)s1 + hydrogen atom, [H]", "bond_dissociation_enthalpy_kcal_per_mol": 112.7}
{"bond": "C-H", "radicals_formed": "Clc1ccc(Cc2cc[c]cc2)s1 + hydrogen atom, [H]", "bond_dissociation_enthalpy_kcal_per_mol": 112.9}

## CC(C)OC(=O)Cc1ccccc1

{"bond": "C-C", "radicals_formed": "methyl radical, [CH3] + C[CH]OC(=O)Cc1ccccc1", "bond_dissociation_enthalpy_kcal_per_mol": 90.1}
{"bond": "C-O", "radicals_formed": "isopropyl radical, C[CH]C + [O]C(=O)Cc1ccccc1", "bond_dissociation_enthalpy_kcal_per_mol": 91.0}
{"bond": "C-O", "radicals_formed": "CC(C)[O] + O=[C]Cc1ccccc1", "bond_dissociation_enthalpy_kcal_per_mol": 101.6}
{"bond": "C-C", "radicals_formed": "CC(C)O[C]=O + benzyl radical, [CH2]c1ccccc1", "bond_dissociation_enthalpy_kcal_per_mol": 80.2}
{"bond": "C-C", "radicals_formed": "[CH2]C(=O)OC(C)C + phenyl radical, [c]1ccccc1", "bond_dissociation_enthalpy_kcal_per_mol": 98.6}
{"bond": "C-H", "radicals_formed": "[CH2]C(C)OC(=O)Cc1ccccc1 + hydrogen atom, [H]", "bond_dissociation_enthalpy_kcal_per_mol": 103.0}
{"bond": "C-H", "radicals_formed": "C[C](C)OC(=O)Cc1ccccc1 + hydrogen atom, [H]", "bond_dissociation_enthalpy_kcal_per_mol": 99.3}
{"bond": "C-H", "radicals_formed": "CC(C)OC(=O)[CH]c1ccccc1 + hydrogen atom, [H]", "bond_dissociation_enthalpy_kcal_per_mol": 84.6}
{"bond": "C-H", "radicals_formed": "CC(C)OC(=O)Cc1[c]cccc1 + hydrogen atom, [H]", "bond_dissociation_enthalpy_kcal_per_mol": 112.9}
{"bond": "C-H", "radicals_formed": "CC(C)OC(=O)Cc1c[c]ccc1 + hydrogen atom, [H]", "bond_dissociation_enthalpy_kcal_per_mol": 112.6}
{"bond": "C-H", "radicals_formed": "CC(C)OC(=O)Cc1cc[c]cc1 + hydrogen atom, [H]", "bond_dissociation_enthalpy_kcal_per_mol": 112.9}

## O=c1ccoc(C(F)(F)F)c1

{"bond": "C-C", "radicals_formed": "O=c1c[c]occ1 + F[C](F)F", "bond_dissociation_enthalpy_kcal_per_mol": 106.4}
{"bond": "C-F", "radicals_formed": "O=c1ccoc([C](F)F)c1 + fluorine atom, [F]", "bond_dissociation_enthalpy_kcal_per_mol": 118.2}
{"bond": "C-H", "radicals_formed": "O=c1[c]coc(C(F)(F)F)c1 + hydrogen atom, [H]", "bond_dissociation_enthalpy_kcal_per_mol": 117.0}
{"bond": "C-H", "radicals_formed": "O=c1c[c]oc(C(F)(F)F)c1 + hydrogen atom, [H]", "bond_dissociation_enthalpy_kcal_per_mol": 113.9}
{"bond": "C-H", "radicals_formed": "O=c1[c]c(C(F)(F)F)occ1 + hydrogen atom, [H]", "bond_dissociation_enthalpy_kcal_per_mol": 117.7}